## Calculated acidities (isolated molecules, 298.15 K, from a machine-learned potential, ±2 kJ/mol)

### NCC(N)CCC(=O)O

ion formed	atom	deprotonation enthalpy (kJ/mol)
NCC(N)CCC(=O)[O-]	O	1419
NCC(N)C[CH-]C(=O)O	C	1510
[NH-]CC(N)CCC(=O)O	N	1571

### NCC(N)CCc1ccccc1

ion formed	atom	deprotonation enthalpy (kJ/mol)
[NH-]C(CN)CCc1ccccc1	N	1606
[NH-]CC(N)CCc1ccccc1	N	1628